Distorted molecules: calculated positions (Å) and forces (eV/Å, ±0.009); atoms in the order of the SMILES, hydrogens last

## Cc1ccc(CC(=O)OCCC#N)cc1

Energy above the relaxed shape: 1.824 eV

atom,x (Å),y (Å),z (Å),Fx (eV/Å),Fy (eV/Å),Fz (eV/Å)
C1,3.540,-1.238,1.361,4.628,5.977,3.762
C2,2.232,-0.699,1.421,-2.865,-1.039,-1.027
C3,1.395,-1.462,0.606,-1.292,0.323,-0.155
C4,0.031,-1.214,0.551,-0.068,-0.107,-0.195
C5,-0.533,-0.190,1.309,-0.031,-0.005,0.006
C6,-2.009,0.123,1.199,-0.008,0.011,0.020
C7,-2.238,0.904,-0.067,-0.004,-0.002,-0.010
O8,-2.220,2.103,-0.165,0.001,-0.004,0.000
O9,-2.405,0.074,-1.121,0.000,-0.003,0.010
C10,-2.423,0.711,-2.399,0.020,0.016,-0.003
C11,-1.008,1.056,-2.844,0.014,-0.036,-0.006
C12,-0.175,-0.141,-2.970,-0.031,0.028,0.005
N13,0.461,-1.101,-3.067,0.015,-0.013,0.000
C14,0.295,0.581,2.117,0.106,-0.068,-0.085
C15,1.663,0.325,2.174,0.455,-0.001,0.124
H16,3.903,-1.860,2.113,0.033,-1.785,0.854
H17,4.108,-1.193,0.499,0.433,-0.708,-2.120
H18,4.250,-0.145,1.912,-1.431,-2.606,-1.258
H19,1.816,-2.250,-0.005,-0.022,0.004,0.043
H20,-0.595,-1.809,-0.102,-0.029,0.019,0.016
H21,-2.595,-0.793,1.171,0.006,-0.002,-0.004
H22,-2.331,0.740,2.034,0.003,-0.005,-0.001
H23,-2.879,-0.009,-3.072,-0.009,0.001,0.002
H24,-3.020,1.618,-2.352,-0.006,0.001,-0.001
H25,-1.044,1.562,-3.808,-0.001,0.003,-0.004
H26,-0.553,1.736,-2.126,0.002,0.006,0.003
H27,-0.125,1.390,2.700,0.029,-0.001,0.000
H28,2.294,0.934,2.808,0.052,-0.005,0.020

## C=C[C@H](OC)S/C=C\Br

Energy above the relaxed shape: 0.777 eV

atom,x (Å),y (Å),z (Å),Fx (eV/Å),Fy (eV/Å),Fz (eV/Å)
C1,-1.877,0.152,-1.607,0.869,1.065,2.059
C2,-1.615,0.653,-0.391,-2.876,-0.886,-0.264
C3,-0.358,1.036,0.127,4.043,0.914,0.435
O4,0.617,0.948,-0.923,-1.980,-0.328,0.662
C5,1.785,1.585,-0.608,2.444,-2.166,1.173
S6,0.213,0.067,1.666,-0.758,-0.696,-1.431
C7,0.135,-1.544,0.914,0.058,0.310,-2.039
C8,0.413,-2.662,1.565,-0.282,0.079,-0.255
Br9,0.786,-2.789,3.355,0.238,0.141,1.079
H10,-1.136,0.089,-2.314,1.653,-0.216,-1.477
H11,-2.827,-0.118,-1.890,-2.048,-0.551,-0.367
H12,-2.431,0.716,0.321,-0.008,0.039,-0.016
H13,-0.234,2.049,0.560,-0.812,-0.258,-0.265
H14,2.432,1.402,-1.440,0.394,0.499,-0.668
H15,2.330,1.056,0.237,-0.727,0.557,-0.570
H16,1.718,2.600,-0.331,-0.418,1.394,0.018
H17,-0.035,-1.686,-0.245,0.212,0.802,2.481
H18,0.388,-3.610,1.103,-0.001,-0.698,-0.555